## Isomers (computed, gas phase, 298.15 K)

### C12H13N5O3S2 (±1.3 kJ/mol)

| isomer | enthalpy above the lowest of these (kJ/mol) |
| --- | --- |
| O=S(=O)(C[C@H]1Cc2nncnc2S[C@H]1O)Nc1ccncc1 | 8 |
| O=S(=O)(C[C@H]1Cc2nncnc2S[C@@H]1O)Nc1ccncc1 | 0 |

### C10H10F3N7O3 (±4 kJ/mol)

| isomer | enthalpy above the lowest of these (kJ/mol) |
| --- | --- |
| CC(=O)Nc1nc(CNC(=O)Nc2nnc[nH]2)c(C(F)(F)F)o1 | 0 |
| COc1n[nH]c(N(COC(F)(F)F)c2cnncc2C(N)=O)n1 | 177 |
| NC[C@H](NO)OC(=O)c1nc(C(F)(F)F)c2c(N)nncc2n1 | 285 |

### C8H9NO (±1.9 kJ/mol)

| isomer | enthalpy above the lowest of these (kJ/mol) |
| --- | --- |
| C#C[C@](O)(C#N)CC(=C)C | 268 |
| CC#CC[C@H](C#N)[C@@H]1CO1 | 285 |
| C=Cc1ncccc1OC | 93 |
| C#CN1C[C@H](C=C)CC1=O | 205 |
| CCC(=O)c1ccncc1 | 0 |
| N#C/C=C\[C@H](C=O)C1CC1 | 176 |
| c1cnc2c(c1)COCC2 | 23 |
| CCc1ncccc1C=O | 11 |

### C14H16O3 (±3 kJ/mol)

| isomer | enthalpy above the lowest of these (kJ/mol) |
| --- | --- |
| O=C(O)[C@H]1C[C@@H](Cc2ccccc2)CCC1=O | 0 |
| CO[C@](O)(CCc1ccccc1)c1ccco1 | 167 |
| O=C(CCc1ccccc1)OC(=O)CC1CC1 | 109 |
| C=C(CO/C=C/C(C)=O)c1ccc(OC)cc1 | 259 |

### C3HF3N4O2 (±2 kJ/mol)

| isomer | enthalpy above the lowest of these (kJ/mol) |
| --- | --- |
| O=C(O)C(F)(F)n1nnnc1F | 85 |
| O=C(OC(F)(F)F)c1nnn[nH]1 | 0 |

### C13H17N3OS (±1.2 kJ/mol)

| isomer | enthalpy above the lowest of these (kJ/mol) |
| --- | --- |
| Oc1ccc(/N=N/[C@]23CCCC[C@@H]2CCS3)nc1 | 7 |
| Oc1ccc(/N=N/[C@]23CCCC[C@H]2CCS3)nc1 | 0 |